Calculated isomers (gas phase, 298.15 K)

**C16H28O3 (±0.3 kcal/mol)**

isomer,ΔH relative to the lowest isomer listed (kcal/mol)
CC(C)(C)[C@@H]1CCC[C@@H](C(=O)O[C@H]2CCOC2)CC1,0.0
CC(C)(C)[C@@H]1CCC[C@@H](C(=O)O[C@@H]2CCOC2)CC1,0.3
CC(C)(C)[C@@H]1CCC[C@H](C(=O)O[C@H]2CCOC2)CC1,0.3
CC(C)(C)[C@@H]1CCC[C@H](C(=O)O[C@@H]2CCOC2)CC1,0.6

**C8H7N5O (±0.6 kcal/mol)**

isomer,ΔH relative to the lowest isomer listed (kcal/mol)
O=C(Nc1ccncn1)n1ccnc1,0.0
O=C(Nc1ccncc1)c1ncn[nH]1,2.5
O=C(Nc1cncnc1)c1cc[nH]n1,13.1
CC(=O)Nc1ncnc2nnccc12,22.3
O=C(Nc1ccccc1)c1nnn[nH]1,24.4
O=C(Nc1ccccc1)c1nn[nH]n1,27.0
O=C(Nc1cncnn1)n1cccc1,30.9
O=C(Nc1ccc[nH]1)c1ccnnn1,44.6
O=C(Cn1cnnn1)c1ccccn1,45.4
Nc1conc1/C=N/c1ncccn1,53.9
Nc1nccc2c(/C=N/O)cnnc12,56.4
c1cnc(COc2ccnnn2)cn1,66.7

**C9H12O2 (±0.2 kcal/mol)**

isomer,ΔH relative to the lowest isomer listed (kcal/mol)
C#CC[C@@H]1CC[C@H]1OC(C)=O,0.0
C#CC[C@@H]1CC[C@@H]1OC(C)=O,1.1